# Vibrations of COC(=O)C/C=C\C(=O)O, C6H8O4 (computed, gas phase, harmonic)

Frequencies (harmonic, cm-1): 23, 36, 87, 102, 151, 173, 198, 306, 332, 339, 450, 540, 545, 614, 669, 692, 765, 834, 890, 930, 948, 1027, 1032, 1082, 1170, 1186, 1212, 1220, 1233, 1242, 1335, 1375, 1424, 1463, 1482, 1497, 1509, 1698, 1789, 1798, 3067, 3069, 3099, 3149, 3182, 3184, 3215, 3776
Zero-point energy: 3.790 eV
Entropy at 298.15 K (vibrations below 60 cm^-1 counted as 60): 428.8 J/(mol K)
Rotational constants (GHz): 4.327, 0.520, 0.467